## Bond lengths and angles, computed (isolated molecules, atoms numbered as in the SMILES, hydrogens last)

### O=C(N[C@@H]1Nc2scnc21)c1ccccc1

bond	length (Å)
O1=C2	1.217
C2-N3	1.373
N3-C4	1.417
C4-N5	1.549
N5-C6	1.434
C6:S7	1.706
S7:C8	1.762
C8:N9	1.307
N9:C10	1.362
C2-C11	1.492
C11:C12	1.394
C12:C13	1.388
C13:C14	1.392
C14:C15	1.390
C15:C16	1.390
C10-C4	1.517
C16:C11	1.395
C10:C6	1.347
N3-H17	1.006
C4-H18	1.086
N5-H19	1.016
C8-H20	1.078
C12-H21	1.080
C13-H22	1.081
C14-H23	1.081
C15-H24	1.080
C16-H25	1.082

angle	value (degrees)
O1-C2-N3	121.6
O1-C2-C11	122.4
N3-C2-C11	115.9
C2-N3-C4	119.1
N3-C4-N5	114.9
N3-C4-C10	117.6
N5-C4-C10	86.0
C4-N5-C6	85.8
N5-C6-S7	150.4
N5-C6-C10	97.4
S7-C6-C10	110.4
C6-S7-C8	86.9
S7-C8-N9	117.3
C8-N9-C10	106.5

### O=C(N[C@@H]1O[C@H]2CCCC[C@@H]2S1)N[C@@H]1COCc2n[nH]nc21

bond	length (Å)
O1=C2	1.218
C2-N3	1.381
N3-C4	1.435
C4-O5	1.412
O5-C6	1.421
C6-C7	1.508
C7-C8	1.533
C8-C9	1.530
C9-C10	1.533
C10-C11	1.517
C11-S12	1.815
C2-N13	1.371
N13-C14	1.452
C14-C15	1.535
C15-O16	1.422
O16-C17	1.419
C17-C18	1.491
C18:N19	1.331
N19:N20	1.328
N20:N21	1.323
N21:C22	1.333
S12-C4	1.840
C22-C14	1.490
C11-C6	1.516
C22:C18	1.396
N3-H23	1.005
C4-H24	1.088
C6-H25	1.097
C7-H26	1.092
C7-H27	1.090
C8-H28	1.090
C8-H29	1.093
C9-H30	1.090
C9-H31	1.093
C10-H32	1.090
C10-H33	1.093
C11-H34	1.092
N13-H35	1.009
C14-H36	1.089
C15-H37	1.086
C15-H38	1.096
C17-H39	1.096
C17-H40	1.087
N20-H41	1.003

angle	value (degrees)
O1-C2-N3	122.3
O1-C2-N13	123.7
N3-C2-N13	114.1
C2-N3-C4	123.1
N3-C4-O5	112.3
N3-C4-S12	108.7
O5-C4-S12	107.5
C4-O5-C6	107.6
O5-C6-C7	113.2
O5-C6-C11	105.4
C7-C6-C11	111.0
C6-C7-C8	107.6
C7-C8-C9	112.5
C8-C9-C10	112.4

### O=C(N[C@@H]1O[C@@H]2CSCC[C@@H]2C[C@@H]1NO)c1ccc[nH]1

bond	length (Å)
O1=C2	1.233
C2-N3	1.348
N3-C4	1.449
C4-O5	1.414
O5-C6	1.422
C6-C7	1.518
C7-S8	1.802
S8-C9	1.803
C9-C10	1.519
C10-C11	1.529
C11-C12	1.545
C12-C13	1.520
C13-N14	1.453
N14-O15	1.432
C2-C16	1.465
C16:C17	1.382
C17:C18	1.414
C18:C19	1.380
C19:N20	1.358
C13-C4	1.533
N20:C16	1.365
C11-C6	1.530
N3-H21	1.006
C4-H22	1.090
C6-H23	1.096
C7-H24	1.092
C7-H25	1.089
C9-H26	1.089
C9-H27	1.093
C10-H28	1.094
C10-H29	1.092
C11-H30	1.094
C12-H31	1.092
C12-H32	1.091
C13-H33	1.096
N14-H34	1.014
O15-H35	0.972
C17-H36	1.077
C18-H37	1.076
C19-H38	1.075
N20-H39	1.005

angle	value (degrees)
O1-C2-N3	123.5
O1-C2-C16	120.1
N3-C2-C16	116.4
C2-N3-C4	123.2
N3-C4-O5	105.7
N3-C4-C13	112.7
O5-C4-C13	112.2
C4-O5-C6	116.3
O5-C6-C7	107.1
O5-C6-C11	112.0
C7-C6-C11	114.2
C6-C7-S8	114.8
C7-S8-C9	96.4
S8-C9-C10	111.1

### O=C(N[C@@H]1O[C@@H]2CSCC[C@@H]2C[C@H]1NO)c1ccc[nH]1

bond	length (Å)
O1=C2	1.220
C2-N3	1.373
N3-C4	1.428
C4-O5	1.421
O5-C6	1.419
C6-C7	1.517
C7-S8	1.803
S8-C9	1.805
C9-C10	1.521
C10-C11	1.528
C11-C12	1.528
C12-C13	1.522
C13-N14	1.459
N14-O15	1.442
C2-C16	1.466
C16:C17	1.383
C17:C18	1.414
C18:C19	1.380
C19:N20	1.358
C13-C4	1.529
N20:C16	1.365
C11-C6	1.529
N3-H21	1.008
C4-H22	1.092
C6-H23	1.100
C7-H24	1.088
C7-H25	1.092
C9-H26	1.093
C9-H27	1.089
C10-H28	1.094
C10-H29	1.091
C11-H30	1.096
C12-H31	1.092
C12-H32	1.091
C13-H33	1.095
N14-H34	1.016
O15-H35	0.959
C17-H36	1.077
C18-H37	1.075
C19-H38	1.075
N20-H39	1.005

angle	value (degrees)
O1-C2-N3	123.4
O1-C2-C16	121.0
N3-C2-C16	115.6
C2-N3-C4	120.7
N3-C4-O5	107.6
N3-C4-C13	110.7
O5-C4-C13	110.0
C4-O5-C6	112.0
O5-C6-C7	108.1
O5-C6-C11	110.7
C7-C6-C11	113.9
C6-C7-S8	114.2
C7-S8-C9	97.0
S8-C9-C10	111.6

### O=C(N[C@@H]1OC[C@@H](Br)S1)[C@H]1CCCc2ocnc21

bond	length (Å)
O1=C2	1.214
C2-N3	1.368
N3-C4	1.428
C4-O5	1.404
O5-C6	1.410
C6-C7	1.521
C7-Br8	1.960
C7-S9	1.787
C2-C10	1.531
C10-C11	1.533
C11-C12	1.531
C12-C13	1.536
C13-C14	1.479
C14:O15	1.370
O15:C16	1.351
C16:N17	1.291
N17:C18	1.396
S9-C4	1.843
C18-C10	1.492
C18:C14	1.346
N3-H19	1.010
C4-H20	1.084
C6-H21	1.096
C6-H22	1.085
C7-H23	1.084
C10-H24	1.094
C11-H25	1.092
C11-H26	1.087
C12-H27	1.089
C12-H28	1.091
C13-H29	1.093
C13-H30	1.090
C16-H31	1.075

angle	value (degrees)
O1-C2-N3	123.2
O1-C2-C10	123.1
N3-C2-C10	113.6
C2-N3-C4	121.1
N3-C4-O5	114.1
N3-C4-S9	108.9
O5-C4-S9	106.5
C4-O5-C6	109.9
O5-C6-C7	106.7
C6-C7-Br8	110.7
C6-C7-S9	104.0
Br8-C7-S9	113.7
C7-S9-C4	91.9
C2-C10-C11	111.7

### O=C(N[C@@H]1OC[C@H](Br)S1)[C@@H]1CCCc2ocnc21

bond	length (Å)
O1=C2	1.215
C2-N3	1.367
N3-C4	1.429
C4-O5	1.406
O5-C6	1.410
C6-C7	1.525
C7-Br8	1.942
C7-S9	1.803
C2-C10	1.532
C10-C11	1.533
C11-C12	1.531
C12-C13	1.536
C13-C14	1.479
C14:O15	1.369
O15:C16	1.352
C16:N17	1.291
N17:C18	1.395
S9-C4	1.840
C18-C10	1.491
C18:C14	1.346
N3-H19	1.011
C4-H20	1.085
C6-H21	1.093
C6-H22	1.086
C7-H23	1.084
C10-H24	1.094
C11-H25	1.087
C11-H26	1.092
C12-H27	1.089
C12-H28	1.091
C13-H29	1.090
C13-H30	1.093
C16-H31	1.075

angle	value (degrees)
O1-C2-N3	123.0
O1-C2-C10	122.8
N3-C2-C10	114.1
C2-N3-C4	120.9
N3-C4-O5	113.8
N3-C4-S9	110.1
O5-C4-S9	106.0
C4-O5-C6	108.8
O5-C6-C7	106.3
C6-C7-Br8	110.4
C6-C7-S9	104.8
Br8-C7-S9	113.1
C7-S9-C4	91.3
C2-C10-C11	111.8